## Bonds broken and formed (calculated, isolated molecules, 298.15 K, bond dissociation enthalpies in kJ/mol, from a machine-learned potential, ±3 kJ/mol)

CC(=O)OCC(=O)N(C)Cc1ccccc1 + C -> CCN(C)C(=O)COC(C)=O + c1ccccc1: ΔH 25 kJ/mol
  broken: C-C in CC(=O)OCC(=O)N(C)Cc1ccccc1 403, C-H in C 438
  formed: C-C in CCN(C)C(=O)COC(C)=O 345, C-H in c1ccccc1 471

CC(=O)OCN(C)C(=O)CC#N + F -> CF + CC(=O)OCNC(=O)CC#N: ΔH 30 kJ/mol
  broken: C-N in CC(=O)OCN(C)C(=O)CC#N 394, F-H in F 570
  formed: C-F in CF 461, N-H in CC(=O)OCNC(=O)CC#N 473